Calculated forces (±0.2 kcal/mol/Å), one bond to hydrogen stretched or pressed. Atoms in the order of the SMILES, hydrogens last

molecule,bond,relaxed length (Å),length (Å),"force on H, away from its neighbour (kcal/mol/Å)",energy above the relaxed shape (kcal/mol)
C[Si](C)(C)CC(=O)OCCN,C9–H23,1.089,1.198,-61.3,3.7
C#CC/C(=C/C=C)C(=O)C(C)=O,C11–H20,1.090,0.959,148.1,8.5